Bond lengths and angles, calculated (gas phase, atoms numbered as in the SMILES, hydrogens last)

C#Cc1nsnc1N(C=C)[C@H]1CCC[C@H](C(F)F)C1

bond: length (Å)
- C1#C2: 1.206
- C2-C3: 1.423
- C3:N4: 1.324
- N4:S5: 1.621
- S5:N6: 1.629
- N6:C7: 1.323
- C7-N8: 1.382
- N8-C9: 1.396
- C9=C10: 1.337
- N8-C11: 1.466
- C11-C12: 1.526
- C12-C13: 1.525
- C13-C14: 1.527
- C14-C15: 1.533
- C15-C16: 1.511
- C16-F17: 1.361
- C16-F18: 1.366
- C15-C19: 1.533
- C7:C3: 1.447
- C19-C11: 1.527
- C1-H20: 1.062
- C9-H21: 1.079
- C10-H22: 1.078
- C10-H23: 1.078
- C11-H24: 1.088
- C12-H25: 1.091
- C12-H26: 1.091
- C13-H27: 1.091
- C13-H28: 1.090
- C14-H29: 1.092
- C14-H30: 1.093
- C15-H31: 1.093
- C16-H32: 1.090
- C19-H33: 1.091
- C19-H34: 1.089

angle: value (degrees)
- C1-C2-C3: 178.4
- C2-C3-N4: 120.6
- C2-C3-C7: 126.0
- N4-C3-C7: 113.3
- C3-N4-S5: 107.4
- N4-S5-N6: 99.2
- S5-N6-C7: 107.7
- N6-C7-N8: 122.4
- N6-C7-C3: 112.5
- N8-C7-C3: 125.1
- C7-N8-C9: 117.9
- C7-N8-C11: 121.0
- C9-N8-C11: 118.6
- N8-C9-C10: 127.2

COC(=O)c1cc2cccc(OC(C)=O)c2[nH]1

bond: length (Å)
- C1-O2: 1.432
- O2-C3: 1.338
- C3=O4: 1.209
- C3-C5: 1.464
- C5:C6: 1.370
- C6:C7: 1.428
- C7:C8: 1.403
- C8:C9: 1.379
- C9:C10: 1.407
- C10:C11: 1.377
- C11-O12: 1.393
- O12-C13: 1.355
- C13-C14: 1.497
- C13=O15: 1.201
- C11:C16: 1.399
- C16:N17: 1.364
- N17:C5: 1.375
- C16:C7: 1.418
- C1-H18: 1.084
- C1-H19: 1.087
- C1-H20: 1.087
- C6-H21: 1.075
- C8-H22: 1.081
- C9-H23: 1.080
- C10-H24: 1.080
- C14-H25: 1.088
- C14-H26: 1.088
- C14-H27: 1.084
- N17-H28: 1.005

angle: value (degrees)
- C1-O2-C3: 114.2
- O2-C3-O4: 124.3
- O2-C3-C5: 112.3
- O4-C3-C5: 123.4
- C3-C5-C6: 131.7
- C3-C5-N17: 118.2
- C6-C5-N17: 110.1
- C5-C6-C7: 106.6
- C6-C7-C8: 133.2
- C6-C7-C16: 106.6
- C8-C7-C16: 120.3
- C7-C8-C9: 118.6
- C8-C9-C10: 121.0
- C9-C10-C11: 121.1

OCNCN1CCC[C@H](NO)[C@H]2CCSC[C@@]21C#Cc1ncsn1

bond: length (Å)
- O1-C2: 1.418
- C2-N3: 1.441
- N3-C4: 1.449
- C4-N5: 1.457
- N5-C6: 1.462
- C6-C7: 1.519
- C7-C8: 1.521
- C8-C9: 1.528
- C9-N10: 1.466
- N10-O11: 1.444
- C9-C12: 1.551
- C12-C13: 1.539
- C13-C14: 1.533
- C14-S15: 1.802
- S15-C16: 1.811
- C16-C17: 1.561
- C17-C18: 1.474
- C18#C19: 1.207
- C19-C20: 1.423
- C20:N21: 1.375
- N21:C22: 1.307
- C22:S23: 1.701
- S23:N24: 1.642
- C17-N5: 1.468
- N24:C20: 1.319
- C17-C12: 1.552
- O1-H25: 0.966
- C2-H26: 1.089
- C2-H27: 1.091
- N3-H28: 1.011
- C4-H29: 1.093
- C4-H30: 1.098
- C6-H31: 1.098
- C6-H32: 1.089
- C7-H33: 1.093
- C7-H34: 1.091
- C8-H35: 1.091
- C8-H36: 1.092
- C9-H37: 1.095
- N10-H38: 1.013
- O11-H39: 0.959
- C12-H40: 1.091
- C13-H41: 1.088
- C13-H42: 1.094
- C14-H43: 1.089
- C14-H44: 1.088
- C16-H45: 1.089
- C16-H46: 1.090
- C22-H47: 1.079

angle: value (degrees)
- O1-C2-N3: 113.2
- C2-N3-C4: 113.7
- N3-C4-N5: 109.0
- C4-N5-C6: 112.4
- C4-N5-C17: 114.0
- C6-N5-C17: 115.8
- N5-C6-C7: 111.0
- C6-C7-C8: 114.4
- C7-C8-C9: 115.8
- C8-C9-N10: 107.0
- C8-C9-C12: 112.0
- N10-C9-C12: 115.2
- C9-N10-O11: 108.8
- C9-C12-C13: 112.7

OCNCN1CCC[C@H](NO)[C@@H]2CCSC[C@]21C#Cc1ncsn1

bond: length (Å)
- O1-C2: 1.418
- C2-N3: 1.438
- N3-C4: 1.439
- C4-N5: 1.488
- N5-C6: 1.480
- C6-C7: 1.519
- C7-C8: 1.529
- C8-C9: 1.531
- C9-N10: 1.463
- N10-O11: 1.434
- C9-C12: 1.546
- C12-C13: 1.535
- C13-C14: 1.516
- C14-S15: 1.798
- S15-C16: 1.797
- C16-C17: 1.548
- C17-C18: 1.472
- C18#C19: 1.207
- C19-C20: 1.422
- C20:N21: 1.369
- N21:C22: 1.306
- C22:S23: 1.705
- S23:N24: 1.642
- C17-N5: 1.492
- N24:C20: 1.326
- C17-C12: 1.563
- O1-H25: 0.969
- C2-H26: 1.087
- C2-H27: 1.094
- N3-H28: 1.010
- C4-H29: 1.083
- C4-H30: 1.096
- C6-H31: 1.089
- C6-H32: 1.091
- C7-H33: 1.090
- C7-H34: 1.092
- C8-H35: 1.091
- C8-H36: 1.092
- C9-H37: 1.098
- N10-H38: 1.016
- O11-H39: 0.968
- C12-H40: 1.098
- C13-H41: 1.092
- C13-H42: 1.088
- C14-H43: 1.092
- C14-H44: 1.089
- C16-H45: 1.086
- C16-H46: 1.093
- C22-H47: 1.079

angle: value (degrees)
- O1-C2-N3: 115.1
- C2-N3-C4: 114.6
- N3-C4-N5: 113.6
- C4-N5-C6: 108.3
- C4-N5-C17: 115.7
- C6-N5-C17: 112.4
- N5-C6-C7: 114.1
- C6-C7-C8: 113.8
- C7-C8-C9: 115.8
- C8-C9-N10: 108.2
- C8-C9-C12: 113.4
- N10-C9-C12: 115.4
- C9-N10-O11: 109.1
- C9-C12-C13: 110.1

C#Cc1nc(C=O)cc(CN)n1

bond: length (Å)
- C1#C2: 1.205
- C2-C3: 1.437
- C3:N4: 1.338
- N4:C5: 1.333
- C5-C6: 1.495
- C6=O7: 1.207
- C5:C8: 1.387
- C8:C9: 1.390
- C9-C10: 1.505
- C10-N11: 1.455
- C9:N12: 1.337
- N12:C3: 1.336
- C1-H13: 1.062
- C6-H14: 1.100
- C8-H15: 1.078
- C10-H16: 1.093
- C10-H17: 1.091
- N11-H18: 1.009
- N11-H19: 1.011

angle: value (degrees)
- C1-C2-C3: 179.7
- C2-C3-N4: 116.8
- C2-C3-N12: 116.8
- N4-C3-N12: 126.4
- C3-N4-C5: 115.4
- N4-C5-C6: 115.2
- N4-C5-C8: 123.3
- C6-C5-C8: 121.5
- C5-C6-O7: 123.0
- C5-C8-C9: 116.3
- C8-C9-C10: 122.9
- C8-C9-N12: 121.5
- C10-C9-N12: 115.6
- C9-C10-N11: 112.0